Proton affinities, calculated (isolated molecules, 298.15 K, from a machine-learned potential, ±0.5 kcal/mol)

Nc1ccc(CC=O)cc1

| ion formed | atom | proton affinity (kcal/mol) |
| --- | --- | --- |
| [NH3+]c1ccc(CC=O)cc1 | N | 210.7 |
| Nc1ccc(CC=[OH+])cc1 | O | 200.4 |

O=C(Br)CB(O)O

| ion formed | atom | proton affinity (kcal/mol) |
| --- | --- | --- |
| OB(O)CC(=[OH+])Br | O | 188.3 |
| O=C(Br)CB(O)[OH2+] | O | 172.6 |

O=C(Br)COC(F)(F)F

| ion formed | atom | proton affinity (kcal/mol) |
| --- | --- | --- |
| [OH+]=C(Br)COC(F)(F)F | O | 172.7 |
| O=C(Br)C[OH+]C(F)(F)F | O | 162.7 |